Vibrations (calculated, gas phase, harmonic)

C=C[C@H](C[C@H](C=C)C(F)(F)F)c1ccccc1, C14H15F3:

Harmonic vibrations (cm^-1): 26, 40, 46, 65, 82, 91, 102, 141, 202, 207, 213, 241, 304, 330, 356, 390, 409, 412, 471, 512, 544, 550, 570, 585, 627, 656, 685, 714, 733, 766, 798, 861, 866, 913, 928, 937, 953, 975, 987, 989, 1006, 1011, 1020, 1022, 1027, 1050, 1091, 1105, 1119, 1152, 1169, 1175, 1200, 1215, 1230, 1239, 1285, 1291, 1303, 1326, 1331, 1343, 1355, 1370, 1382, 1405, 1457, 1466, 1488, 1502, 1531, 1632, 1651, 1688, 1697, 3027, 3048, 3068, 3102, 3144, 3146, 3157, 3158, 3171, 3173, 3186, 3194, 3207, 3240, 3242
Zero-point energy: 161.4 kcal/mol
Entropy at 298.15 K (vibrations below 60 cm^-1 counted as 60): 541.2 J/(mol K)
Rotational constants (GHz): 0.607, 0.324, 0.284

C=C[C@@H](C[C@H](C=C)C(F)F)C(C)C, C11H18F2:

Harmonic vibrations (cm^-1): 26, 51, 72, 77, 82, 95, 109, 189, 201, 226, 230, 255, 278, 308, 320, 392, 406, 429, 442, 475, 500, 554, 672, 682, 745, 832, 873, 882, 931, 935, 938, 949, 975, 986, 992, 1025, 1028, 1058, 1081, 1089, 1131, 1135, 1172, 1181, 1198, 1213, 1258, 1277, 1301, 1313, 1322, 1326, 1354, 1361, 1376, 1388, 1404, 1407, 1417, 1423, 1462, 1465, 1492, 1498, 1500, 1512, 1523, 1690, 1693, 3002, 3019, 3028, 3031, 3046, 3061, 3098, 3099, 3104, 3106, 3118, 3126, 3127, 3140, 3141, 3152, 3230, 3237
Zero-point energy: 168.8 kcal/mol
Entropy at 298.15 K (vibrations below 60 cm^-1 counted as 60): 518.7 J/(mol K)
Rotational constants (GHz): 0.992, 0.473, 0.410

C=C[C@H](C[C@H](C=C)C(F)F)C(N)=O, C9H13F2NO:

Harmonic vibrations (cm^-1): 8, 24, 69, 73, 82, 88, 127, 180, 213, 245, 260, 293, 332, 380, 395, 427, 445, 486, 542, 550, 620, 649, 682, 728, 751, 829, 869, 938, 942, 952, 983, 992, 1024, 1031, 1084, 1094, 1099, 1132, 1152, 1172, 1183, 1238, 1269, 1295, 1318, 1322, 1329, 1346, 1389, 1407, 1410, 1415, 1460, 1466, 1488, 1631, 1686, 1692, 1768, 3049, 3057, 3081, 3100, 3115, 3140, 3141, 3150, 3152, 3236, 3236, 3592, 3724
Zero-point energy: 132.7 kcal/mol
Entropy at 298.15 K (vibrations below 60 cm^-1 counted as 60): 503.7 J/(mol K)
Rotational constants (GHz): 1.035, 0.478, 0.454

C=C[C@H](C[C@H](C=C)C(F)F)OC(F)(F)F, C9H11F5O:

Harmonic vibrations (cm^-1): 28, 38, 60, 72, 79, 96, 103, 123, 177, 195, 215, 269, 302, 335, 380, 420, 437, 453, 485, 535, 557, 589, 627, 674, 682, 701, 753, 821, 887, 940, 958, 960, 961, 1000, 1020, 1026, 1029, 1050, 1091, 1128, 1140, 1173, 1175, 1200, 1248, 1275, 1288, 1320, 1326, 1329, 1339, 1359, 1398, 1407, 1415, 1432, 1462, 1467, 1492, 1696, 1697, 3057, 3064, 3071, 3106, 3121, 3147, 3156, 3161, 3182, 3243, 3250
Zero-point energy: 122.2 kcal/mol
Entropy at 298.15 K (vibrations below 60 cm^-1 counted as 60): 527.9 J/(mol K)
Rotational constants (GHz): 0.767, 0.375, 0.322